**Vibrations (calculated, gas phase, harmonic)**

**CCO[C@H]1C[C@]2(/C=N/O)CCN(CC)C[C@@H]2[C@@H](S(C)(=O)=O)CCN1, C16H31N3O4S**

Vibrational wavenumbers, cm⁻¹: 32, 40, 51, 52, 70, 75, 87, 103, 119, 130, 156, 166, 176, 184, 198, 205, 220, 230, 239, 250, 261, 278, 285, 306, 324, 339, 341, 351, 364, 393, 399, 429, 443, 450, 456, 466, 473, 502, 520, 541, 571, 572, 612, 649, 699, 725, 749, 776, 791, 802, 805, 818, 824, 863, 893, 898, 926, 946, 953, 963, 968, 970, 979, 982, 1003, 1007, 1037, 1046, 1077, 1081, 1095, 1104, 1115, 1125, 1140, 1144, 1155, 1165, 1173, 1178, 1193, 1200, 1210, 1214, 1236, 1245, 1265, 1281, 1284, 1290, 1305, 1319, 1321, 1338, 1342, 1349, 1352, 1354, 1369, 1373, 1378, 1391, 1399, 1405, 1407, 1414, 1418, 1422, 1424, 1429, 1434, 1439, 1461, 1462, 1479, 1481, 1493, 1498, 1498, 1501, 1503, 1506, 1512, 1516, 1518, 1525, 1530, 1700, 2932, 2960, 2966, 3004, 3020, 3022, 3028, 3035, 3038, 3044, 3045, 3058, 3062, 3063, 3064, 3086, 3094, 3094, 3095, 3096, 3099, 3106, 3115, 3121, 3122, 3125, 3128, 3165, 3180, 3558, 3843
Zero-point energy: 13.107 eV
Entropy at 298.15 K (vibrations below 60 cm^-1 counted as 60): 699.1 J/(mol K)
Rotational constants (GHz): 0.231, 0.191, 0.139

**CCO[C@H]1C[C@]2(O)CO[C@@H]2C[C@H]1/C=C\[C@@H]1CCCNCC1, C17H29NO3**

Vibrational wavenumbers, cm⁻¹: 2, 10, 34, 45, 64, 78, 101, 118, 135, 166, 179, 191, 198, 217, 265, 271, 289, 295, 316, 347, 358, 364, 396, 421, 434, 448, 453, 484, 503, 518, 560, 581, 615, 641, 665, 701, 731, 777, 782, 790, 806, 840, 841, 871, 880, 904, 916, 919, 923, 928, 958, 974, 983, 1010, 1025, 1033, 1036, 1051, 1053, 1062, 1080, 1089, 1090, 1104, 1126, 1127, 1130, 1143, 1160, 1184, 1196, 1201, 1208, 1226, 1247, 1259, 1264, 1267, 1276, 1279, 1292, 1300, 1311, 1315, 1329, 1333, 1335, 1346, 1355, 1375, 1380, 1384, 1385, 1391, 1397, 1404, 1409, 1415, 1419, 1425, 1429, 1447, 1468, 1474, 1480, 1489, 1494, 1496, 1500, 1501, 1513, 1516, 1518, 1523, 1707, 3004, 3009, 3012, 3017, 3018, 3025, 3026, 3029, 3034, 3042, 3043, 3044, 3046, 3054, 3058, 3062, 3070, 3072, 3082, 3086, 3090, 3094, 3115, 3116, 3121, 3130, 3149, 3542, 3788
Zero-point energy: 12.215 eV
Entropy at 298.15 K (vibrations below 60 cm^-1 counted as 60): 622.8 J/(mol K)
Rotational constants (GHz): 0.459, 0.166, 0.139

**CCO[C@H]1C[C@@]2(O)CO[C@H]2C[C@@H]1/C=C\[C@H]1CCCNCC1, C17H29NO3**

Vibrational wavenumbers, cm⁻¹: 22, 30, 38, 54, 74, 77, 90, 91, 124, 135, 158, 198, 241, 247, 252, 275, 285, 300, 308, 327, 334, 344, 371, 393, 408, 413, 460, 480, 491, 507, 534, 557, 574, 582, 663, 714, 742, 759, 774, 813, 821, 845, 858, 872, 890, 900, 924, 930, 933, 950, 959, 997, 1001, 1015, 1035, 1038, 1047, 1052, 1060, 1071, 1077, 1091, 1104, 1131, 1133, 1143, 1145, 1151, 1156, 1162, 1177, 1191, 1196, 1211, 1221, 1233, 1255, 1263, 1264, 1283, 1298, 1300, 1305, 1308, 1310, 1319, 1334, 1343, 1346, 1362, 1374, 1378, 1385, 1389, 1390, 1397, 1403, 1405, 1411, 1426, 1447, 1448, 1476, 1485, 1488, 1492, 1494, 1501, 1507, 1509, 1512, 1515, 1518, 1532, 1708, 2989, 2995, 2996, 3007, 3018, 3026, 3029, 3030, 3038, 3042, 3043, 3049, 3049, 3055, 3059, 3061, 3070, 3072, 3075, 3082, 3099, 3101, 3110, 3115, 3128, 3133, 3135, 3541, 3821
Zero-point energy: 12.200 eV
Entropy at 298.15 K (vibrations below 60 cm^-1 counted as 60): 629.2 J/(mol K)
Rotational constants (GHz): 0.594, 0.153, 0.131

**CCO[C@H]1C[C@@]2(O)CO[C@@H]2C[C@H]1/C=C\[C@H]1CCCNCC1, C17H29NO3**

Vibrational wavenumbers, cm⁻¹: 6, 16, 38, 52, 70, 77, 87, 109, 137, 167, 178, 217, 234, 244, 248, 258, 283, 303, 319, 329, 345, 370, 394, 421, 431, 454, 464, 468, 493, 520, 541, 584, 591, 617, 674, 742, 761, 777, 793, 798, 823, 831, 856, 865, 870, 899, 917, 925, 936, 954, 958, 978, 984, 1006, 1013, 1018, 1037, 1042, 1056, 1063, 1086, 1097, 1105, 1118, 1133, 1142, 1151, 1156, 1163, 1173, 1190, 1191, 1194, 1203, 1218, 1226, 1256, 1266, 1270, 1278, 1288, 1295, 1307, 1311, 1314, 1322, 1334, 1338, 1344, 1358, 1367, 1368, 1374, 1383, 1391, 1402, 1409, 1419, 1431, 1441, 1445, 1458, 1472, 1478, 1490, 1492, 1492, 1497, 1498, 1508, 1508, 1513, 1514, 1534, 1704, 2927, 2942, 2985, 3007, 3019, 3022, 3030, 3034, 3040, 3044, 3048, 3053, 3061, 3062, 3066, 3071, 3076, 3080, 3082, 3100, 3114, 3116, 3120, 3128, 3129, 3133, 3158, 3537, 3790
Zero-point energy: 12.214 eV
Entropy at 298.15 K (vibrations below 60 cm^-1 counted as 60): 622.6 J/(mol K)
Rotational constants (GHz): 0.489, 0.145, 0.129

**CCO[C@H]1C[C@@]2(OC)CC[C@H]2CCO1, C11H20O3**

Vibrational wavenumbers, cm⁻¹: 43, 65, 92, 96, 119, 155, 175, 212, 226, 246, 258, 288, 309, 330, 382, 391, 437, 470, 494, 575, 615, 646, 657, 756, 797, 819, 824, 883, 895, 910, 930, 941, 962, 1002, 1029, 1039, 1052, 1088, 1101, 1122, 1126, 1140, 1151, 1182, 1184, 1186, 1190, 1194, 1227, 1243, 1246, 1268, 1282, 1299, 1303, 1307, 1323, 1342, 1380, 1394, 1396, 1411, 1419, 1427, 1445, 1475, 1477, 1480, 1490, 1493, 1507, 1509, 1510, 1518, 1531, 1536, 3001, 3003, 3024, 3031, 3046, 3048, 3057, 3057, 3063, 3064, 3065, 3066, 3079, 3094, 3106, 3119, 3128, 3132, 3134, 3137
Zero-point energy: 8.275 eV
Entropy at 298.15 K (vibrations below 60 cm^-1 counted as 60): 494.1 J/(mol K)
Rotational constants (GHz): 1.091, 0.460, 0.391

**CCO[C@H]1C[C@@]2(OC)CC[C@@H]2CCO1, C11H20O3**

Vibrational wavenumbers, cm⁻¹: 46, 67, 92, 114, 125, 150, 168, 189, 234, 254, 273, 296, 307, 334, 355, 395, 423, 453, 497, 545, 583, 651, 671, 733, 776, 823, 842, 854, 893, 912, 941, 949, 965, 1004, 1037, 1070, 1084, 1092, 1109, 1126, 1135, 1139, 1157, 1176, 1185, 1186, 1194, 1203, 1218, 1231, 1249, 1267, 1283, 1297, 1303, 1307, 1315, 1342, 1366, 1384, 1393, 1409, 1413, 1432, 1446, 1470, 1476, 1488, 1491, 1493, 1501, 1508, 1510, 1512, 1521, 1536, 2954, 2996, 3008, 3037, 3045, 3050, 3055, 3064, 3068, 3070, 3072, 3075, 3086, 3103, 3107, 3122, 3129, 3132, 3136, 3138
Zero-point energy: 8.271 eV
Entropy at 298.15 K (vibrations below 60 cm^-1 counted as 60): 493.2 J/(mol K)
Rotational constants (GHz): 1.235, 0.434, 0.389